Geometry (computed, isolated molecules, Å, at the energy minimum)

22
C9H7N3O2S
C 1.662 0.179 0.124
H 2.499 -1.722 -0.451
H 0.598 3.311 3.057
O 1.896 3.128 0.540
O -0.590 3.301 0.489
H 1.406 1.725 2.896
S 0.604 2.598 0.857
H -2.725 -1.251 -1.488
C 0.549 2.324 2.602
N -1.765 -1.511 -1.349
H -0.385 1.832 2.855
N -2.655 -4.542 -2.789
C -1.197 -2.707 -1.698
N 0.080 -2.793 -1.424
C 0.497 0.969 0.180
C -0.735 0.536 -0.277
H 2.594 0.603 0.466
C 1.617 -1.101 -0.391
C -0.758 -0.754 -0.800
H -1.597 1.186 -0.238
C -1.979 -3.738 -2.302
C 0.385 -1.572 -0.858
SMILES: CS(=O)(=O)c1ccc2nc(C#N)[nH]c2c1

13
C3H7NOSi
C -1.757 -0.587 2.010
C -1.062 0.391 1.175
H 0.596 -0.905 0.714
O 0.492 0.706 -0.581
N -2.289 -1.388 2.651
H -0.725 -0.965 -0.463
Si 1.558 0.328 -1.773
H -1.794 0.991 0.638
H 2.016 1.605 -2.333
H 0.898 -0.494 -2.807
H -0.481 1.058 1.809
C -0.141 -0.301 0.180
H 2.691 -0.440 -1.219
SMILES: N#CCCO[SiH3]